Geometry (calculated, gas phase, Å, at the energy minimum)

**CC(=O)[C@H]1OC[C@@]1(Cl)Oc1nnns1, C6H6ClN3O3S**

Rotational constants (GHz): 0.881, 0.403, 0.347

20
CC(=O)[C@H]1OC[C@@]1(Cl)Oc1nnns1 C6H6ClN3O3S
C -2.2468 -1.1838 -0.8324
C -2.1622 0.1373 -0.1310
O -2.7260 1.1398 -0.5009
C -1.2963 0.2173 1.1211
O -0.8610 -1.0486 1.6399
C 0.5293 -0.7652 1.3714
C 0.1632 0.6324 0.8643
Cl 0.7297 1.9837 1.8421
O 0.3919 0.8924 -0.5073
C 1.6593 0.8349 -0.9154
N 2.6596 0.4036 -0.1992
N 3.8100 0.4558 -0.9168
N 3.7147 0.8959 -2.1081
S 2.1190 1.3180 -2.4818
H -2.8792 -1.0863 -1.7085
H -2.6400 -1.9386 -0.1528
H -1.2482 -1.5137 -1.1218
H -1.8012 0.8279 1.8669
H 0.9400 -1.4188 0.6042
H 1.1442 -0.7840 2.2658

**CC(=O)[C@H]1OCC[C@H](C(=O)[C@@H]2CCC[C@@H]2NN)[C@]1(F)C(=O)O, C14H21FN2O5**

Rotational constants (GHz): 0.500, 0.210, 0.186

43
CC(=O)[C@H]1OCC[C@H](C(=O)[C@@H]2CCC[C@@H]2NN)[C@]1(F)C(=O)O C14H21FN2O5
C -4.8213 1.7297 0.0747
C -3.6506 1.1443 0.8006
O -3.6622 0.8785 1.9812
C -2.3818 0.8556 -0.0018
O -2.5030 1.4552 -1.2684
C -1.3873 1.2072 -2.1170
C -0.1073 1.7481 -1.5030
C 0.1280 1.1941 -0.0874
C 0.6077 -0.2589 -0.1585
O -0.0394 -1.0997 -0.7531
C 1.9487 -0.5410 0.4731
C 3.0582 0.2036 -0.2937
C 3.2825 -0.6673 -1.5357
C 3.0084 -2.1107 -1.0693
C 2.4467 -2.0003 0.3587
N 1.5418 -3.0973 0.6273
N 0.9508 -2.9642 1.9265
C -1.1576 1.4064 0.7322
F -1.3282 2.7725 0.8339
C -0.9814 0.8891 2.1548
O -0.7749 1.5848 3.1037
O -0.9663 -0.4586 2.1922
H -5.0790 1.1108 -0.7834
H -4.5444 2.7070 -0.3184
H -5.6588 1.8140 0.7593
H -2.2730 -0.2322 -0.0850
H -1.6093 1.7275 -3.0457
H -1.3050 0.1382 -2.3150
H -0.1735 2.8333 -1.4370
H 0.7404 1.5006 -2.1446
H 0.8946 1.7879 0.4113
H 1.8904 -0.2051 1.5118
H 3.9526 0.2124 0.3301
H 2.8192 1.2396 -0.5323
H 4.2803 -0.5374 -1.9492
H 2.5730 -0.3855 -2.3154
H 3.9015 -2.7312 -1.0821
H 2.2709 -2.5937 -1.7102
H 3.2621 -2.0832 1.0804
H 0.8155 -3.0781 -0.0778
H 0.0512 -2.5029 1.8450
H 0.7838 -3.8991 2.2710
H -0.8043 -0.6939 3.1160

**CC(=O)[C@H]1OCC[C@]2(C(=O)Cc3ccncn3)CCCCS[C@H]12, C17H22N2O3S**

Rotational constants (GHz): 0.317, 0.226, 0.208

45
CC(=O)[C@H]1OCC[C@]2(C(=O)Cc3ccncn3)CCCCS[C@H]12 C17H22N2O3S
C -0.5698 -2.7912 3.5412
C -0.0012 -1.9938 2.4060
O 1.1835 -1.9459 2.1621
C -1.0230 -1.2012 1.5815
O -1.3941 -0.1131 2.4070
C -2.5579 0.5431 1.8919
C -2.4363 0.7784 0.3819
C -0.9627 0.7183 -0.0333
C -0.1931 1.7352 0.8413
O -0.7247 2.7843 1.1255
C 1.2267 1.4548 1.3272
C 2.2415 1.2633 0.2341
C 3.0201 0.1133 0.1402
C 3.9291 0.0492 -0.9049
N 4.0730 1.0340 -1.7950
C 3.2874 2.0937 -1.6034
N 2.3816 2.2653 -0.6427
C -0.7638 1.2445 -1.4768
C -1.5327 0.5382 -2.5986
C -0.7329 -0.5427 -3.3217
C 0.0034 -1.4988 -2.3885
S -0.9739 -1.9991 -0.9529
C -0.4728 -0.7177 0.2312
H -1.1397 -3.6261 3.1307
H 0.2276 -3.1689 4.1727
H -1.2585 -2.1736 4.1159
H -1.9020 -1.8434 1.4211
H -2.6112 1.4835 2.4321
H -3.4390 -0.0605 2.1279
H -2.9761 0.0085 -0.1697
H -2.8643 1.7456 0.1258
H 1.2174 0.5801 1.9760
H 1.5077 2.3269 1.9155
H 2.9062 -0.6979 0.8458
H 4.5617 -0.8188 -1.0395
H 3.3949 2.9062 -2.3100
H 0.3012 1.2554 -1.7175
H -1.0671 2.2918 -1.4387
H -2.4544 0.1057 -2.2121
H -1.8318 1.2854 -3.3349
H 0.0085 -0.0767 -3.9765
H -1.4077 -1.1118 -3.9631
H 0.2819 -2.4129 -2.9107
H 0.9241 -1.0550 -2.0062
H 0.6133 -0.7559 0.2620